**Calculated vibrations (isolated molecules, harmonic)**

**COc1ccc(/C=C/N(C)CCO)cc1, C12H17NO2**

Frequencies (harmonic, cm-1): 24, 34, 54, 86, 96, 108, 158, 193, 211, 234, 254, 272, 303, 338, 344, 412, 424, 428, 458, 464, 514, 534, 551, 614, 649, 729, 772, 810, 824, 827, 850, 886, 893, 944, 962, 972, 977, 1028, 1077, 1085, 1096, 1117, 1130, 1152, 1183, 1197, 1210, 1214, 1233, 1242, 1257, 1286, 1325, 1334, 1341, 1369, 1374, 1383, 1409, 1444, 1451, 1461, 1479, 1490, 1502, 1506, 1517, 1518, 1529, 1555, 1622, 1662, 1697, 2984, 2986, 3014, 3020, 3087, 3094, 3095, 3105, 3143, 3157, 3170, 3171, 3181, 3184, 3206, 3218, 3769
Zero-point energy: 171.9 kcal/mol
Entropy at 298.15 K (vibrations below 60 cm^-1 counted as 60): 519.7 J/(mol K)
Rotational constants (GHz): 2.088, 0.186, 0.175

**FC(F)[C@H]1C[C@H]2CCC[C@@H]1C2, C9H14F2**

Frequencies (harmonic, cm-1): 73, 122, 144, 260, 273, 317, 344, 393, 422, 460, 504, 546, 575, 720, 750, 800, 818, 850, 885, 898, 914, 963, 983, 1012, 1027, 1036, 1080, 1090, 1091, 1112, 1124, 1145, 1155, 1185, 1224, 1231, 1263, 1292, 1304, 1309, 1322, 1334, 1353, 1362, 1371, 1378, 1390, 1393, 1402, 1456, 1489, 1495, 1503, 1506, 1521, 3026, 3029, 3038, 3042, 3052, 3053, 3069, 3072, 3076, 3085, 3086, 3092, 3107, 3112
Zero-point energy: 138.5 kcal/mol
Entropy at 298.15 K (vibrations below 60 cm^-1 counted as 60): 393.1 J/(mol K)
Rotational constants (GHz): 1.870, 0.846, 0.783

**O=C[C@]1(SC[C@]2([N+](=O)[O-])C[C@H](O)CCS2)CCCSC1, C12H19NO4S3**

Frequencies (harmonic, cm-1): 29, 33, 41, 64, 96, 103, 116, 124, 146, 149, 164, 188, 216, 246, 253, 267, 271, 279, 315, 323, 327, 346, 350, 364, 372, 387, 390, 462, 478, 509, 587, 592, 609, 686, 688, 708, 728, 756, 765, 778, 830, 834, 840, 852, 868, 878, 915, 921, 954, 969, 1000, 1024, 1036, 1048, 1060, 1069, 1093, 1110, 1114, 1123, 1150, 1173, 1204, 1218, 1230, 1258, 1276, 1283, 1292, 1305, 1312, 1323, 1327, 1334, 1340, 1360, 1376, 1383, 1392, 1406, 1411, 1456, 1462, 1466, 1470, 1474, 1477, 1485, 1493, 1495, 1598, 1758, 2942, 3037, 3038, 3039, 3044, 3046, 3047, 3061, 3075, 3079, 3096, 3097, 3102, 3105, 3107, 3113, 3119, 3143, 3842
Zero-point energy: 195.8 kcal/mol
Entropy at 298.15 K (vibrations below 60 cm^-1 counted as 60): 619.5 J/(mol K)
Rotational constants (GHz): 0.534, 0.145, 0.137

**O=C[C@]1(SC[C@]2([N+](=O)[O-])C[C@@H](O)CCS2)CCCSC1, C12H19NO4S3**

Frequencies (harmonic, cm-1): 22, 32, 47, 65, 87, 105, 108, 117, 141, 149, 170, 184, 212, 252, 268, 275, 283, 289, 308, 320, 332, 349, 351, 361, 372, 379, 439, 461, 470, 487, 528, 587, 655, 687, 692, 727, 732, 736, 764, 796, 825, 834, 843, 852, 868, 898, 919, 926, 969, 992, 997, 1005, 1024, 1035, 1069, 1090, 1104, 1109, 1118, 1122, 1123, 1179, 1203, 1213, 1230, 1243, 1276, 1280, 1291, 1294, 1303, 1322, 1323, 1326, 1332, 1359, 1374, 1383, 1390, 1411, 1412, 1448, 1465, 1466, 1470, 1482, 1484, 1487, 1494, 1498, 1612, 1760, 2960, 2995, 3034, 3037, 3038, 3042, 3044, 3047, 3050, 3065, 3096, 3099, 3102, 3102, 3103, 3112, 3113, 3128, 3832
Zero-point energy: 195.7 kcal/mol
Entropy at 298.15 K (vibrations below 60 cm^-1 counted as 60): 619.7 J/(mol K)
Rotational constants (GHz): 0.521, 0.145, 0.140

**O=C[C@]1(SC[C@@]2([N+](=O)[O-])C[C@H](O)CCS2)CCCSC1, C12H19NO4S3**

Frequencies (harmonic, cm-1): 14, 41, 41, 86, 101, 106, 124, 131, 143, 154, 164, 185, 237, 251, 260, 268, 272, 300, 329, 344, 353, 357, 374, 378, 390, 416, 427, 464, 480, 495, 551, 581, 664, 675, 688, 701, 723, 737, 760, 764, 820, 835, 842, 852, 856, 870, 916, 924, 962, 963, 971, 1004, 1012, 1043, 1072, 1072, 1102, 1109, 1113, 1124, 1126, 1180, 1196, 1202, 1226, 1248, 1270, 1281, 1286, 1298, 1304, 1323, 1326, 1343, 1355, 1374, 1377, 1388, 1390, 1400, 1417, 1435, 1437, 1464, 1468, 1470, 1479, 1485, 1491, 1495, 1598, 1770, 2970, 3036, 3038, 3043, 3045, 3045, 3047, 3065, 3074, 3078, 3096, 3098, 3103, 3104, 3114, 3118, 3119, 3143, 3812
Zero-point energy: 195.9 kcal/mol
Entropy at 298.15 K (vibrations below 60 cm^-1 counted as 60): 609.7 J/(mol K)
Rotational constants (GHz): 0.632, 0.155, 0.146

**C#CCC(=O)[C@H]1[C@H](C#C)C[C@H](C)CN1CN, C13H18N2O**

Frequencies (harmonic, cm-1): 30, 51, 78, 95, 103, 117, 129, 144, 181, 193, 226, 246, 260, 275, 292, 316, 324, 382, 392, 398, 432, 460, 492, 514, 557, 589, 632, 650, 655, 656, 658, 688, 826, 847, 871, 889, 893, 947, 954, 961, 975, 990, 1003, 1040, 1056, 1088, 1121, 1133, 1146, 1159, 1193, 1202, 1223, 1242, 1271, 1285, 1301, 1312, 1339, 1347, 1358, 1365, 1375, 1382, 1398, 1412, 1417, 1427, 1459, 1490, 1504, 1507, 1509, 1515, 1663, 1781, 2173, 2186, 2969, 2989, 3016, 3021, 3028, 3031, 3033, 3042, 3064, 3082, 3086, 3098, 3106, 3112, 3461, 3465, 3509, 3606
Zero-point energy: 180.8 kcal/mol
Entropy at 298.15 K (vibrations below 60 cm^-1 counted as 60): 545.2 J/(mol K)
Rotational constants (GHz): 0.723, 0.398, 0.310